# Bond dissociation enthalpy by substituent, calculated (isolated molecules, 298.15 K, machine-learned potential, ±2 kJ/mol)

substituent: molecule, product, bond dissociation enthalpy (kJ/mol)
hydroxy: [N-]=[N+]=NC(=O)c1ncccc1O, [N-]=[N+]=NC(=O)c1n[c]ccc1O + [H], 454
cyano: N#Cc1cccnc1C(=O)N=[N+]=[N-], N#Cc1cc[c]nc1C(=O)N=[N+]=[N-] + [H], 453
H: [N-]=[N+]=NC(=O)c1ccccn1, [N-]=[N+]=NC(=O)c1ccc[c]n1 + [H], 451
aminomethyl: [N-]=[N+]=NC(=O)c1ncccc1CN, [N-]=[N+]=NC(=O)c1n[c]ccc1CN + [H], 451
cyclopropyl: [N-]=[N+]=NC(=O)c1ncccc1C1CC1, [N-]=[N+]=NC(=O)c1n[c]ccc1C1CC1 + [H], 451
dimethylamino: CN(C)c1cccnc1C(=O)N=[N+]=[N-], CN(C)c1cc[c]nc1C(=O)N=[N+]=[N-] + [H], 449
bromo: [N-]=[N+]=NC(=O)c1ncccc1Br, [N-]=[N+]=NC(=O)c1n[c]ccc1Br + [H], 454
acetyl: CC(=O)c1cccnc1C(=O)N=[N+]=[N-], CC(=O)c1cc[c]nc1C(=O)N=[N+]=[N-] + [H], 452

nitro: CC(C)c1ccc2nc([N+](=O)[O-])[nH]c2c1, CC(C)c1c[c]c2nc([N+](=O)[O-])[nH]c2c1 + [H], 481
vinyl: C=Cc1nc2ccc(C(C)C)cc2[nH]1, C=Cc1nc2[c]cc(C(C)C)cc2[nH]1 + [H], 478
methylthio: CSc1nc2ccc(C(C)C)cc2[nH]1, CSc1nc2[c]cc(C(C)C)cc2[nH]1 + [H], 478
H: CC(C)c1ccc2nc[nH]c2c1, CC(C)c1c[c]c2nc[nH]c2c1 + [H], 478
acetoxy: CC(=O)Oc1nc2ccc(C(C)C)cc2[nH]1, CC(=O)Oc1nc2[c]cc(C(C)C)cc2[nH]1 + [H], 478
cyano: CC(C)c1ccc2nc(C#N)[nH]c2c1, CC(C)c1c[c]c2nc(C#N)[nH]c2c1 + [H], 480
dimethylamino: CC(C)c1ccc2nc(N(C)C)[nH]c2c1, CC(C)c1c[c]c2nc(N(C)C)[nH]c2c1 + [H], 477
fluoro: CC(C)c1ccc2nc(F)[nH]c2c1, CC(C)c1c[c]c2nc(F)[nH]c2c1 + [H], 479

acetyl: CC(=O)c1cccc(OCC(=O)O)c1, CC(=O)c1cc[c]c(OCC(=O)O)c1 + [H], 474
cyano: N#Cc1cccc(OCC(=O)O)c1, N#Cc1cc[c]c(OCC(=O)O)c1 + [H], 473
nitro: O=C(O)COc1cccc([N+](=O)[O-])c1, O=C(O)COc1[c]ccc([N+](=O)[O-])c1 + [H], 475
trifluoromethyl: O=C(O)COc1cccc(C(F)(F)F)c1, O=C(O)COc1[c]ccc(C(F)(F)F)c1 + [H], 472
acetamido: CC(=O)Nc1cccc(OCC(=O)O)c1, CC(=O)Nc1cc[c]c(OCC(=O)O)c1 + [H], 480
fluoro: O=C(O)COc1cccc(F)c1, O=C(O)COc1[c]ccc(F)c1 + [H], 474
mercapto: O=C(O)COc1cccc(S)c1, O=C(O)COc1[c]ccc(S)c1 + [H], 472
tert-butyl: CC(C)(C)c1cccc(OCC(=O)O)c1, CC(C)(C)c1cc[c]c(OCC(=O)O)c1 + [H], 471